Geometry of C=C[C@H](N/C=C/CN)c1ccc(F)cc1, C12H15FN2, computed (isolated molecules, Å, at the energy minimum)

30
C=C[C@H](N/C=C/CN)c1ccc(F)cc1 C12H15FN2
C 1.4347 -3.1657 -1.8088
C 0.9883 -2.6236 -0.6780
C 0.7671 -1.1493 -0.4913
N 1.6419 -0.6776 0.5683
C 1.8846 0.6896 0.6812
C 1.2089 1.6810 0.0871
C 1.5305 3.1180 0.3397
N 0.3574 3.8118 0.8769
C -0.6944 -0.8879 -0.1697
C -1.6109 -0.7575 -1.2102
C -2.9623 -0.5605 -0.9537
C -3.3768 -0.4986 0.3640
F -4.6812 -0.3024 0.6246
C -2.4958 -0.6242 1.4214
C -1.1470 -0.8199 1.1443
H 1.5675 -4.2332 -1.9070
H 1.6710 -2.5517 -2.6680
H 0.7470 -3.2477 0.1760
H 1.0011 -0.6389 -1.4357
H 2.4773 -1.2328 0.6554
H 2.6978 0.9262 1.3580
H 0.3714 1.4782 -0.5678
H 2.4140 3.1773 0.9871
H 1.7889 3.6115 -0.5995
H 0.5637 4.7892 1.0355
H 0.1013 3.4102 1.7693
H -1.2658 -0.8070 -2.2353
H -3.6834 -0.4506 -1.7497
H -2.8636 -0.5610 2.4347
H -0.4330 -0.9031 1.9514

Rotational constants (GHz): 0.590, 0.450, 0.290